Geometry of C[C@H](CC=O)OC(F)(F)F, C5H7F3O2 (computed, gas phase, Å, at the energy minimum)

Rotational constants (GHz): 2.524, 0.745, 0.692

17
C[C@H](CC=O)OC(F)(F)F C5H7F3O2
C -0.0518 -1.5146 0.8837
C -0.0082 -0.1375 0.2678
C -0.2648 -0.1384 -1.2273
C -1.6996 -0.4044 -1.5869
O -2.5874 -0.5462 -0.7811
O 1.3341 0.3740 0.4886
C 1.4078 1.6332 0.9190
F 0.8312 1.8068 2.1150
F 0.8103 2.5027 0.0869
F 2.6806 1.9703 1.0213
H 0.7122 -2.1465 0.4324
H 0.1348 -1.4548 1.9532
H -1.0301 -1.9604 0.7203
H -0.7228 0.5185 0.7623
H 0.3653 -0.8795 -1.7268
H 0.0020 0.8289 -1.6601
H -1.9136 -0.4519 -2.6685